**Bond lengths and angles (calculated, gas phase, atoms numbered as in the SMILES, hydrogens last)**

CS[C@H](NN(C)C)C(=O)O:

bond: length (Å)
- C1-S2: 1.805
- S2-C3: 1.807
- C3-N4: 1.443
- N4-N5: 1.427
- N5-C6: 1.452
- N5-C7: 1.453
- C3-C8: 1.515
- C8=O9: 1.201
- C8-O10: 1.346

angle: value (degrees)
- C1-S2-C3: 100.9
- S2-C3-N4: 110.8
- S2-C3-C8: 110.0
- N4-C3-C8: 109.3
- C3-N4-N5: 109.2
- N4-N5-C6: 111.2
- N4-N5-C7: 108.6
- C6-N5-C7: 111.7
- C3-C8-O9: 125.6
- C3-C8-O10: 111.0
- O9-C8-O10: 123.4

CS[C@H](Nc1ccco1)C(=O)O:

bond: length (Å)
- C1-S2: 1.801
- S2-C3: 1.822
- C3-N4: 1.427
- N4-C5: 1.381
- C5:C6: 1.359
- C6:C7: 1.438
- C7:C8: 1.350
- C8:O9: 1.374
- C3-C10: 1.533
- C10=O11: 1.199
- C10-O12: 1.333
- O9:C5: 1.351

angle: value (degrees)
- C1-S2-C3: 98.8
- S2-C3-N4: 114.1
- S2-C3-C10: 111.7
- N4-C3-C10: 108.2
- C3-N4-C5: 117.4
- N4-C5-C6: 133.7
- N4-C5-O9: 114.8
- C6-C5-O9: 111.5
- C5-C6-C7: 105.1
- C6-C7-C8: 106.8
- C7-C8-O9: 110.2
- C8-O9-C5: 106.4
- C3-C10-O11: 122.1
- C3-C10-O12: 115.5

CSN[C@H](C(=O)O)P(C)C:

bond: length (Å)
- C1-S2: 1.801
- S2-N3: 1.702
- N3-C4: 1.461
- C4-C5: 1.516
- C5=O6: 1.202
- C5-O7: 1.338
- C4-P8: 1.877
- P8-C9: 1.834
- P8-C10: 1.829

angle: value (degrees)
- C1-S2-N3: 103.5
- S2-N3-C4: 117.0
- N3-C4-C5: 111.0
- N3-C4-P8: 108.2
- C5-C4-P8: 111.5
- C4-C5-O6: 122.8
- C4-C5-O7: 114.8
- O6-C5-O7: 122.2
- C4-P8-C9: 101.9
- C4-P8-C10: 99.6
- C9-P8-C10: 100.0

CSN[C@H](C)C(=O)O:

bond: length (Å)
- C1-S2: 1.797
- S2-N3: 1.698
- N3-C4: 1.457
- C4-C5: 1.521
- C4-C6: 1.512
- C6=O7: 1.203
- C6-O8: 1.345

angle: value (degrees)
- C1-S2-N3: 100.5
- S2-N3-C4: 115.5
- N3-C4-C5: 111.0
- N3-C4-C6: 107.8
- C5-C4-C6: 112.6
- C4-C6-O7: 125.1
- C4-C6-O8: 112.1
- O7-C6-O8: 122.8

CSN[C@H](CC#N)C(=O)O:

bond: length (Å)
- C1-S2: 1.797
- S2-N3: 1.708
- N3-C4: 1.453
- C4-C5: 1.526
- C5-C6: 1.461
- C6#N7: 1.156
- C4-C8: 1.526
- C8=O9: 1.201
- C8-O10: 1.345

angle: value (degrees)
- C1-S2-N3: 100.1
- S2-N3-C4: 115.8
- N3-C4-C5: 111.3
- N3-C4-C8: 114.5
- C5-C4-C8: 108.7
- C4-C5-C6: 111.5
- C5-C6-N7: 179.8
- C4-C8-O9: 125.1
- C4-C8-O10: 111.4
- O9-C8-O10: 123.5

CSN[C@H](NC(C)=O)C(=O)O:

bond: length (Å)
- C1-S2: 1.797
- S2-N3: 1.696
- N3-C4: 1.434
- C4-N5: 1.463
- N5-C6: 1.345
- C6-C7: 1.501
- C6=O8: 1.232
- C4-C9: 1.539
- C9=O10: 1.202
- C9-O11: 1.323

angle: value (degrees)
- C1-S2-N3: 100.9
- S2-N3-C4: 117.7
- N3-C4-N5: 108.5
- N3-C4-C9: 109.3
- N5-C4-C9: 111.6
- C4-N5-C6: 122.9
- N5-C6-C7: 117.2
- N5-C6-O8: 121.1
- C7-C6-O8: 121.7
- C4-C9-O10: 121.9
- C4-C9-O11: 115.0
- O10-C9-O11: 123.1